Distorted molecules: calculated positions (Å) and forces (eV/Å, ±0.009); atoms in the order of the SMILES, hydrogens last

## CC[C@H](c1ccccc1)c1ccc(F)cc1

Energy above the relaxed shape: 0.247 eV

atom x y z Fx Fy Fz
C1 2.047 -2.416 0.154 0.049 -0.084 0.091
C2 0.660 -1.943 0.563 -0.072 -0.077 -0.858
C3 0.122 -0.885 -0.449 -0.356 2.028 5.586
C4 0.983 0.389 -0.312 -0.139 -0.516 -0.721
C5 1.051 1.149 0.858 -0.191 -0.242 0.029
C6 1.858 2.275 0.928 0.020 0.013 -0.013
C7 2.609 2.668 -0.177 0.014 -0.010 -0.042
C8 2.544 1.925 -1.349 -0.002 -0.008 0.005
C9 1.735 0.792 -1.412 0.101 0.176 0.068
C10 -1.334 -0.497 -0.112 0.333 -0.247 -0.761
C11 -2.033 0.210 -1.095 -0.099 0.026 0.040
C12 -3.353 0.592 -0.915 -0.021 0.049 0.001
C13 -3.976 0.263 0.277 0.014 -0.007 -0.025
F14 -5.256 0.629 0.463 -0.016 0.000 0.005
C15 -3.325 -0.433 1.274 0.003 0.036 0.037
C16 -2.000 -0.811 1.070 0.197 -0.051 -0.001
H17 2.035 -2.825 -0.856 0.005 -0.014 -0.008
H18 2.763 -1.596 0.174 -0.004 0.008 0.001
H19 2.406 -3.194 0.826 0.028 -0.016 -0.008
H20 -0.035 -2.786 0.560 0.030 -0.052 0.044
H21 0.693 -1.563 1.586 -0.092 0.211 -0.163
H22 0.177 -1.242 -1.389 0.197 -1.194 -3.203
H23 0.457 0.861 1.717 0.005 0.011 -0.009
H24 1.900 2.852 1.842 -0.012 -0.023 -0.021
H25 3.237 3.545 -0.123 -0.001 0.007 0.000
H26 3.120 2.224 -2.213 0.017 0.011 -0.014
H27 1.690 0.214 -2.326 0.012 -0.007 -0.025
H28 -1.528 0.471 -2.018 -0.011 -0.011 0.009
H29 -3.897 1.137 -1.672 -0.009 -0.001 0.002
H30 -3.848 -0.673 2.190 0.025 0.007 -0.031
H31 -1.493 -1.360 1.851 -0.021 -0.019 -0.012

## CC(=O)CCOC(=N)CCC#N

Energy above the relaxed shape: 0.664 eV

atom x y z Fx Fy Fz
C1 2.645 -1.455 0.552 0.803 -2.044 -1.041
C2 1.460 -0.896 1.226 1.869 3.138 -1.200
O3 0.715 -1.511 1.891 -2.161 -1.807 1.669
C4 1.339 0.643 1.062 0.667 0.386 1.146
C5 0.012 1.190 1.568 1.251 -0.284 0.992
O6 -1.049 0.673 0.804 -0.845 -0.630 0.563
C7 -1.317 1.225 -0.360 3.111 3.175 -1.286
N8 -0.605 2.266 -0.772 -2.099 -1.422 -0.359
C9 -2.277 0.466 -1.142 -2.192 -1.808 0.490
C10 -1.926 -1.067 -1.173 0.963 0.800 -1.392
C11 -0.550 -1.235 -1.787 -6.465 0.441 2.683
N12 0.507 -1.349 -2.121 5.236 -0.503 -1.879
H13 2.496 -1.459 -0.560 0.078 0.097 0.940
H14 3.556 -0.901 0.764 -0.060 0.275 0.020
H15 2.815 -2.515 0.882 -0.258 0.966 -0.342
H16 1.484 0.919 0.035 0.117 0.079 -0.593
H17 2.203 1.149 1.637 -1.227 -0.866 -0.727
H18 -0.127 0.824 2.590 -0.288 -0.055 -0.272
H19 0.019 2.270 1.602 -0.146 0.233 -0.317
H20 -0.947 2.565 -1.723 0.437 -0.549 1.286
H21 -3.285 0.519 -0.641 0.833 0.062 -0.496
H22 -2.372 0.863 -2.135 0.018 0.120 -0.347
H23 -2.651 -1.633 -1.772 0.199 0.291 0.117
H24 -1.913 -1.472 -0.177 0.159 -0.094 0.347

## NC(=O)CC(=O)C(=O)Cc1ccccc1

Energy above the relaxed shape: 9.640 eV

atom x y z Fx Fy Fz
N1 3.461 2.423 -0.507 -0.146 -1.781 -9.797
C2 2.964 1.677 -1.694 5.611 2.980 -0.419
O3 3.677 1.590 -2.732 -2.121 -0.460 2.859
C4 1.579 1.345 -1.562 -3.898 -4.322 -6.998
C5 1.105 -0.123 -1.028 -0.667 19.844 8.201
O6 1.489 -1.054 -1.346 4.781 -16.642 -6.154
C7 1.099 0.314 0.553 -3.939 3.597 5.636
O8 1.189 1.542 1.104 0.524 -5.809 -3.882
C9 0.369 -0.719 1.457 4.916 -3.269 -3.113
C10 -0.976 -0.846 0.992 -1.259 0.113 1.048
C11 -1.391 -1.730 0.061 0.762 -5.398 -3.869
C12 -2.731 -2.055 -0.336 2.217 15.417 14.910
C13 -3.752 -1.122 0.312 2.472 -3.997 -2.713
C14 -3.193 -0.229 1.208 -5.636 0.250 0.391
C15 -1.958 -0.140 1.641 4.067 3.155 2.135
H16 2.805 2.282 0.064 -5.073 -0.559 7.213
H17 4.387 2.534 -0.470 3.793 0.511 0.865
H18 1.282 0.983 -2.818 0.629 1.913 3.190
H19 0.927 2.080 -1.195 -0.557 0.999 0.337
H20 0.917 -1.740 1.166 -1.008 1.717 0.306
H21 0.552 -0.752 2.479 -0.031 1.115 1.852
H22 -0.566 -2.543 -0.450 -2.046 2.603 1.476
H23 -2.859 -2.607 -0.963 -3.037 -11.381 -12.407
H24 -4.830 -1.334 0.078 1.216 0.889 0.551
H25 -3.931 0.339 1.736 -0.314 0.581 0.208
H26 -1.589 0.679 2.443 -1.255 -2.065 -1.827

## C=CCC[C@H](C)P(C)(C)=O

Energy above the relaxed shape: 0.701 eV

atom x y z Fx Fy Fz
C1 3.305 0.169 -1.577 -0.018 -0.010 -0.027
C2 2.378 -0.788 -1.575 0.008 0.030 -0.067
C3 1.890 -1.494 -0.352 -0.011 0.087 0.080
C4 0.376 -1.349 -0.159 -0.166 -0.122 0.007
C5 -0.088 0.106 -0.040 0.959 0.346 0.545
C6 0.516 0.818 1.169 0.409 0.009 0.078
P7 -1.851 0.234 0.009 -3.014 -4.594 -6.488
C8 -2.489 -0.390 1.514 -0.011 0.123 1.282
C9 -2.349 1.900 -0.180 0.054 1.190 0.521
O10 -2.458 -0.637 -1.224 1.863 2.673 3.793
H11 3.781 0.487 -0.658 0.015 0.009 0.021
H12 3.621 0.651 -2.492 -0.009 -0.011 0.014
H13 1.918 -1.080 -2.516 0.007 0.003 0.029
H14 2.116 -2.560 -0.434 -0.024 -0.006 0.001
H15 2.430 -1.125 0.523 0.009 -0.005 -0.018
H16 -0.145 -1.814 -0.997 -0.052 0.062 0.027
H17 0.083 -1.898 0.741 0.013 0.010 -0.028
H18 0.217 0.634 -0.950 -0.133 0.014 0.010
H19 0.333 0.253 2.085 0.009 0.004 -0.006
H20 1.593 0.920 1.052 0.013 0.024 0.051
H21 0.110 1.820 1.301 0.013 0.037 0.008
H22 -3.577 -0.349 1.511 0.085 0.078 -0.144
H23 -2.186 -1.423 1.676 0.068 0.098 -0.129
H24 -2.107 0.234 2.321 -0.121 -0.112 0.376
H25 -1.944 2.328 -1.096 0.060 -0.154 0.042
H26 -1.985 2.464 0.677 -0.097 0.389 -0.015
H27 -3.435 1.970 -0.219 0.070 -0.173 0.038